Geometry (calculated, gas phase, Å, at the energy minimum)

23
C6H11NO5
O -1.2787 1.0690 1.8269
H 1.2063 0.3156 1.8006
O -1.8094 2.9299 0.1618
N -2.9601 2.1308 -0.3302
H 2.3984 -1.6656 1.0526
H -0.0931 -1.8881 1.5610
C -0.4584 1.2561 0.9863
C 2.1557 -1.3843 0.0272
H -1.2775 -1.2563 0.4176
H 2.1727 -2.2861 -0.5847
H 2.9346 -0.7135 -0.3378
H 0.4581 -1.3036 -2.1002
H -0.5079 0.0872 -1.6089
C 0.7815 -0.7226 -0.0509
O -0.6234 2.2001 -0.0324
O -2.7197 1.0625 -0.7932
H 1.5681 1.2567 0.3417
O -3.9668 2.7413 -0.1681
C 0.4655 -0.3889 -1.5067
H 1.2190 0.2795 -1.9259
C -0.2747 -1.6726 0.5076
C 0.8593 0.5660 0.7985
H -0.2494 -2.6133 -0.0427

Structure: CC(C)(C)CC(=O)OO[N+](=O)[O-]

19
C4H8N2O5
O 0.8982 1.0385 -0.3403
C 1.1593 -1.5103 1.4447
H -1.7792 -0.4647 0.2070
C -0.8302 -0.3333 0.7301
C -0.1751 0.9138 0.1539
H 0.9164 -1.2076 2.4628
N -0.0565 -1.5383 0.6486
H 0.8626 -1.3446 -1.2725
C 0.1788 -1.9913 -0.7125
H -0.7705 -2.0427 -1.2448
O -1.1137 2.3155 -2.1841
H 1.9220 -0.8325 1.0472
O -0.5125 3.1720 -0.1497
H 0.6016 -2.9939 -0.6780
N -0.6008 3.2352 -1.6351
H 1.5752 -2.5157 1.4823
O -0.1197 4.2525 -2.0171
H -1.0711 -0.1161 1.7724
O -1.0849 1.9635 0.2851

Structure: CN(C)CC(=O)OO[N+](=O)[O-]

13
C2H4N2O5
H 1.4592 -1.5887 0.6379
C 1.3919 -0.5358 0.3649
H 1.4469 0.0275 1.2964
O -3.7498 1.0102 -0.1193
O -1.8590 1.6372 0.7755
O -2.2299 -0.5425 0.1853
O -0.2481 0.1411 -1.3031
N 2.4864 -0.1743 -0.5005
O -0.9320 -0.6756 0.7087
N -2.6462 0.8846 0.3024
H 2.4291 0.8042 -0.7475
H 2.4327 -0.6891 -1.3687
C 0.0188 -0.2987 -0.2320

Structure: NCC(=O)OO[N+](=O)[O-]

15
C2H4BNO7
H 0.0379 0.6152 2.1082
O 0.9821 2.0132 -1.2924
O -1.5984 -0.9936 -0.0866
H 1.0453 -0.8341 2.0329
C 1.0756 0.3265 0.2870
H -2.2160 -2.3240 1.8107
H -1.2180 -0.4077 -0.7461
O -0.1768 0.3560 -2.3578
O -1.4220 -1.8574 2.0820
O 2.0422 -0.0770 -0.2718
B -0.9474 -1.0518 1.0994
C 0.3560 -0.2106 1.4694
O 0.3508 1.4467 -0.1754
O 1.1064 1.7314 -3.4585
N 0.5824 1.2671 -2.5011

Structure: O=C(CB(O)O)OO[N+](=O)[O-]

11
C2H2BrNO5
O 0.2913 2.0408 0.6356
H -0.6471 -1.4365 -1.8799
C 0.1616 -0.7388 -0.0070
N -0.3808 1.7077 1.5537
O -1.2167 0.4763 1.3633
O -1.0127 -0.0054 0.0601
O 0.9024 -0.9057 0.9058
H 0.9393 -2.1299 -1.4016
O -0.5616 2.1376 2.6453
Br 1.2130 0.1019 -2.4642
C 0.3114 -1.2481 -1.4110

Structure: O=C(CBr)OO[N+](=O)[O-]